Conformers of CS/C=C/[C@H]1C[C@H]1Br (calculated, gas phase, atoms numbered as in the SMILES, hydrogens last, ±0.4 kJ/mol)

conformer: shape | ΔE (kJ/mol)
1: C1-S2-C3-C4 -141°; C3-C4-C5-C6 145° | 0.0
2: C1-S2-C3-C4 142°; C3-C4-C5-C6 149° | 0.3
3: C1-S2-C3-C4 146°; C3-C4-C5-C6 31° | 3.4
4: C1-S2-C3-C4 -150°; C3-C4-C5-C6 20° | 3.9